# Conformers, calculated (gas phase, atoms numbered as in the SMILES, hydrogens last, machine-learned potential, ±0.1 kcal/mol)

## CO[C@@H]1C[C@H](F)CCC1=O

| conformer | shape | energy above the lowest (kcal/mol) |
| --- | --- | --- |
| 1 | C1-O2-C3-C4 -164° | 0.00 |
| 2 | C1-O2-C3-C4 -171° | 0.82 |
| 3 | C1-O2-C3-C4 -64° | 1.83 |
| 4 | C1-O2-C3-C4 57° | 1.86 |
| 5 | C1-O2-C3-C4 -76° | 2.52 |

## CO[C@@H]1C[C@@H](N(C)C)CCC1=O

| conformer | shape | energy above the lowest (kcal/mol) |
| --- | --- | --- |
| 1 | C1-O2-C3-C4 -164°; C4-C5-N6-C7 -180° | 0.00 |
| 2 | C1-O2-C3-C4 -173°; C4-C5-N6-C7 53° | 0.67 |
| 3 | C1-O2-C3-C4 -172°; C4-C5-N6-C7 -161° | 0.78 |
| 4 | C1-O2-C3-C4 57°; C4-C5-N6-C7 -180° | 2.02 |

## CO[C@@H]1C[C@@H](S)CCC1=O

| conformer | shape | energy above the lowest (kcal/mol) |
| --- | --- | --- |
| 1 | C1-O2-C3-C4 -173°; C4-C5-S6-H18 62° | 0.00 |
| 2 | C1-O2-C3-C4 -172°; C4-C5-S6-H18 -60° | 0.39 |
| 3 | C1-O2-C3-C4 -164°; C4-C5-S6-H18 -176° | 1.14 |
| 4 | C1-O2-C3-C4 -165°; C4-C5-S6-H18 -57° | 1.20 |

## CO[C@@H]1CCC(=O)[C@@H](C(C)(C)C)C1

| conformer | shape | energy above the lowest (kcal/mol) |
| --- | --- | --- |
| 1 | C1-O2-C3-C4 -173°; C6-C8-C9-C10 66° | 0.00 |
| 2 | C1-O2-C3-C4 -73°; C6-C8-C9-C10 -58° | 0.33 |
| 3 | C1-O2-C3-C4 -75°; C6-C8-C9-C10 82° | 3.58 |
| 4 | C1-O2-C3-C4 -163°; C6-C8-C9-C10 81° | 3.60 |
| 5 | C1-O2-C3-C4 -160°; C6-C8-C9-C10 180° | 3.66 |

## CO[C@@H]1CCC(=O)[C@H](C(C)=O)C1

| conformer | shape | energy above the lowest (kcal/mol) |
| --- | --- | --- |
| 1 | C1-O2-C3-C4 -167°; C6-C8-C9-C10 69° | 0.00 |
| 2 | C1-O2-C3-C4 -75°; C6-C8-C9-C10 73° | 0.29 |
| 3 | C1-O2-C3-C4 -163°; C6-C8-C9-C10 -72° | 0.79 |
| 4 | C1-O2-C3-C4 -75°; C6-C8-C9-C10 -73° | 0.83 |
| 5 | C1-O2-C3-C4 -73°; C6-C8-C9-C10 -55° | 1.15 |

## CO[C@@H]1CCC(=O)[C@@H](C(N)=O)C1

| conformer | shape | energy above the lowest (kcal/mol) |
| --- | --- | --- |
| 1 | C1-O2-C3-C4 -173°; C6-C8-C9-N10 7°; C8-C9-N10-H22 -178°; hydrogen bond N10-H···O7 1.92 Å | 0.00 |
| 2 | C1-O2-C3-C4 -73°; C6-C8-C9-N10 -9°; C8-C9-N10-H22 178°; hydrogen bond N10-H···O7 1.91 Å | 1.11 |
| 3 | C1-O2-C3-C4 -163°; C6-C8-C9-N10 -52°; C8-C9-N10-H22 3° | 1.61 |
| 4 | C1-O2-C3-C4 -80°; C6-C8-C9-N10 -57°; C8-C9-N10-H22 7° | 2.09 |
| 5 | C1-O2-C3-C4 -173°; C6-C8-C9-N10 -58°; C8-C9-N10-H22 18°; hydrogen bond N10-H···O7 2.14 Å | 3.02 |